Computed bond strengths of CCC(C)(C)Oc1ccccc1 (gas phase, 298.15 K, ±0.5 kcal/mol)

{"bond": "C-C", "radicals_formed": "[CH3] + [CH2]C(C)(C)Oc1ccccc1", "bond_dissociation_enthalpy_kcal_per_mol": 89.6}
{"bond": "C-C", "radicals_formed": "[CH2]C + C[C](C)Oc1ccccc1", "bond_dissociation_enthalpy_kcal_per_mol": 83.3}
{"bond": "C-C", "radicals_formed": "CC[C](C)Oc1ccccc1 + [CH3]", "bond_dissociation_enthalpy_kcal_per_mol": 84.3}
{"bond": "C-O", "radicals_formed": "CC[C](C)C + [O]c1ccccc1", "bond_dissociation_enthalpy_kcal_per_mol": 65.6}
{"bond": "C-O", "radicals_formed": "CCC(C)(C)[O] + [c]1ccccc1", "bond_dissociation_enthalpy_kcal_per_mol": 99.5}
{"bond": "C-H", "radicals_formed": "[CH2]CC(C)(C)Oc1ccccc1 + [H]", "bond_dissociation_enthalpy_kcal_per_mol": 100.7}
{"bond": "C-H", "radicals_formed": "C[CH]C(C)(C)Oc1ccccc1 + [H]", "bond_dissociation_enthalpy_kcal_per_mol": 97.9}
{"bond": "C-H", "radicals_formed": "[CH2]C(C)(CC)Oc1ccccc1 + [H]", "bond_dissociation_enthalpy_kcal_per_mol": 102.4}
{"bond": "C-H", "radicals_formed": "CCC(C)(C)Oc1[c]cccc1 + [H]", "bond_dissociation_enthalpy_kcal_per_mol": 111.6}
{"bond": "C-H", "radicals_formed": "CCC(C)(C)Oc1c[c]ccc1 + [H]", "bond_dissociation_enthalpy_kcal_per_mol": 112.4}
{"bond": "C-H", "radicals_formed": "CCC(C)(C)Oc1cc[c]cc1 + [H]", "bond_dissociation_enthalpy_kcal_per_mol": 113.2}